## Isomers, computed (isolated molecules, 298.15 K)

### C11H12N2O3 (±0.3 kcal/mol)

| isomer | relative enthalpy (kcal/mol) |
| --- | --- |
| O=C(O)[C@H]1CC[C@@H](C(=O)c2cccnn2)C1 | 0.0 |
| O=C(O)[C@H]1CC[C@H](C(=O)c2cccnn2)C1 | 0.9 |

### C16H26OS3 (±0.9 kcal/mol)

| isomer | relative enthalpy (kcal/mol) |
| --- | --- |
| C[C@H]([C@H]1CO[C@@H]2CCSC[C@H]12)[C@H]1C[C@@H]2SCCC[C@@H]2S1 | 0.0 |
| C1CC[C@H]2[C@H]3CCC[C@H]3[C@]2(S[C@H]2CCSCOC2)SC1 | 34.0 |

### C12H14O (±0.2 kcal/mol)

| isomer | relative enthalpy (kcal/mol) |
| --- | --- |
| COc1cccc(/C=C/C2CC2)c1 | 0.0 |
| COc1cccc(/C=C\C2CC2)c1 | 0.4 |

### C10H18O2 (±0.2 kcal/mol)

| isomer | relative enthalpy (kcal/mol) |
| --- | --- |
| COC(=O)C/C=C/CC(C)(C)C | 0.0 |
| COC(=O)C/C=C\CC(C)(C)C | 0.7 |